A distorted molecule: calculated positions (Å) and forces (eV/Å, ±0.009); atoms in the order of the SMILES, hydrogens last

N#C[C@](O)(CC(F)(F)F)[C@@H]1CO1

Energy above the relaxed shape: 0.377 eV

18
positions, forces
N -2.442 0.950 1.082 2.487 -0.524 -0.613
C -1.310 0.695 0.861 -2.008 0.220 0.913
C 0.158 0.337 0.760 -1.967 0.038 -0.314
O 0.788 0.649 1.965 -0.111 -0.618 0.702
C 0.773 1.206 -0.281 0.769 2.179 -0.503
C 0.397 1.005 -1.717 -1.775 0.410 -1.569
F 0.758 -0.200 -2.207 -0.167 0.678 0.367
F 0.930 1.947 -2.539 0.010 -0.820 0.997
F -0.968 1.132 -1.904 1.422 -0.459 0.318
C 0.304 -1.115 0.433 -1.803 -1.591 0.814
C -0.827 -2.051 0.108 -0.237 2.598 0.192
O -0.371 -1.974 1.434 1.056 0.279 -0.145
H 0.436 0.013 2.624 0.341 0.565 -0.458
H 1.837 1.051 -0.247 0.596 0.006 0.124
H 0.590 2.296 -0.042 0.159 -1.246 -0.223
H 1.297 -1.413 0.191 0.607 -0.286 -0.052
H -0.604 -2.912 -0.453 0.246 -1.055 -0.415
H -1.813 -1.588 -0.030 0.374 -0.375 -0.135